Calculated reaction energies (gas phase, 298.15 K, ±0.03 eV):

reaction: type; reaction enthalpy (eV)
CN(C)N1C(=O)CCC1Cl + Cl ⇌ CN(C)N1CCCC1=O + ClCl: reverse of the chlorination of a saturated carbon; 1.468
CN(C)N1CCC(Cl)C1=O + Cl ⇌ CN(C)N1CCCC1=O + ClCl: reverse of the chlorination of a saturated carbon; 1.210
C=NC(C)=O + COc1ccc(C)cc1 ⇌ COc1ccc(C=NC(C)=O)cc1 + C: reverse of the exchange of groups with methane; -0.575
COc1ccc(C=NC(C)=O)cc1Cl + Cl ⇌ COc1ccc(C=NC(C)=O)cc1 + ClCl: reverse of the chlorination of the aromatic ring; 1.148
C#Cc1oc(-c2ccccc2[N+](=O)[O-])cc1F + O ⇌ C#Cc1oc(-c2ccccc2)cc1F + O[N+](=O)[O-]: reverse of the nitration of the aromatic ring with nitric acid; 1.030
C#C + Cc1oc(-c2ccccc2)cc1F ⇌ C#Cc1oc(-c2ccccc2)cc1F + C: reverse of the exchange of groups with methane; -0.211
C=C(C)C1C=C1CCC ⇌ C=C(C)C1C=C1C1CC1 + [H][H]: reverse of the opening of the three-membered ring with hydrogen; 1.448
CC(CCl)C1C=C1C1CC1 ⇌ C=C(C)C1C=C1C1CC1 + Cl: reverse of the addition of hydrogen chloride to the C=C bond; 0.476
C=CC(C=C)SC=Cc1ccc(C#N)cc1Cl + Cl ⇌ C=CC(C=C)SC=Cc1ccc(C#N)cc1 + ClCl: reverse of the chlorination of the aromatic ring; 1.206
C=CC(C=C)SC=Cc1ccc(C(N)=O)cc1 ⇌ C=CC(C=C)SC=Cc1ccc(C#N)cc1 + O: reverse of the addition of water to the C≡N bond; 0.739
Cc1cc(C#N)nc(C(C)(C)Cl)c1 + Cl ⇌ Cc1cc(C#N)nc(C(C)C)c1 + ClCl: reverse of the chlorination of a saturated carbon; 1.347
Cc1cc(C#N)nc(C(C)C)c1Cl + Cl ⇌ Cc1cc(C#N)nc(C(C)C)c1 + ClCl: reverse of the chlorination of the aromatic ring; 1.229